## Effects of one substituent, computed (gas phase, 298.15 K, from a machine-learned potential, ±2 kJ/mol)

### Bond dissociation enthalpy

substituent	molecule	product	bond dissociation enthalpy (kJ/mol)
ethyl	CCc1cccc(S)c1	CCc1c[c]cc(S)c1 + [H]	470.4
carboxy	O=C(O)c1cccc(S)c1	O=C(O)c1c[c]cc(S)c1 + [H]	473.7
mercapto	Sc1cccc(S)c1	Sc1c[c]cc(S)c1 + [H]	471.0
carbamoyl	NC(=O)c1cccc(S)c1	NC(=O)c1c[c]cc(S)c1 + [H]	471.2
trifluoromethyl	FC(F)(F)c1cccc(S)c1	FC(F)(F)c1c[c]cc(S)c1 + [H]	474.2
acetamido	CC(=O)Nc1cccc(S)c1	CC(=O)Nc1c[c]cc(S)c1 + [H]	472.3
tert-butyl	CC(C)(C)c1cccc(S)c1	CC(C)(C)c1c[c]cc(S)c1 + [H]	469.6
vinyl	C=Cc1cccc(S)c1	C=Cc1c[c]cc(S)c1 + [H]	470.8
acetoxy	CC(=O)Oc1cccc(S)c1	CC(=O)Oc1c[c]cc(S)c1 + [H]	472.3
nitro	O=[N+]([O-])c1cccc(S)c1	O=[N+]([O-])c1c[c]cc(S)c1 + [H]	475.0
hydroxy	Oc1cccc(S)c1	Oc1c[c]cc(S)c1 + [H]	471.4
methoxycarbonyl	COC(=O)c1cccc(S)c1	COC(=O)c1c[c]cc(S)c1 + [H]	472.7

substituent	molecule	product	bond dissociation enthalpy (kJ/mol)
ethynyl	C#Cc1ccccc1CC	C#Cc1cc[c]cc1CC + [H]	471.5
phenyl	CCc1ccccc1-c1ccccc1	CCc1c[c]ccc1-c1ccccc1 + [H]	471.3
methylthio	CCc1ccccc1SC	CCc1c[c]ccc1SC + [H]	471.2
carbamoyl	CCc1ccccc1C(N)=O	CCc1c[c]ccc1C(N)=O + [H]	471.2
acetamido	CCc1ccccc1NC(C)=O	CCc1c[c]ccc1NC(C)=O + [H]	473.5
vinyl	C=Cc1ccccc1CC	C=Cc1cc[c]cc1CC + [H]	471.6
mercapto	CCc1ccccc1S	CCc1c[c]ccc1S + [H]	473.4
bromo	CCc1ccccc1Br	CCc1c[c]ccc1Br + [H]	473.2
H	ethylbenzene (CCc1ccccc1)	CCc1c[c]ccc1 + [H]	470.4
chloro	CCc1ccccc1Cl	CCc1c[c]ccc1Cl + [H]	473.4
carboxy	CCc1ccccc1C(=O)O	CCc1c[c]ccc1C(=O)O + [H]	471.0
dimethylamino	CCc1ccccc1N(C)C	CCc1c[c]ccc1N(C)C + [H]	472.3

### Proton affinity

substituent	molecule	product	proton affinity (kJ/mol)
formyl	NC(=O)COC(=O)CC=O	NC(=O)COC(=[OH+])CC=O	853.8
carboxy	NC(=O)COC(=O)CC(=O)O	NC(=O)COC(=[OH+])CC(=O)O	861.0
chloro	NC(=O)COC(=O)CCl	NC(=O)COC(=[OH+])CCl	828.8
methylperoxy	COOCC(=O)OCC(N)=O	COOCC(=[OH+])OCC(N)=O	861.1
amino	NCC(=O)OCC(N)=O	NCC(=[OH+])OCC(N)=O	883.2
methoxy	COCC(=O)OCC(N)=O	COCC(=[OH+])OCC(N)=O	864.3
hydroxymethyl	NC(=O)COC(=O)CCO	NC(=O)COC(=[OH+])CCO	878.2
methylsulfonyl	CS(=O)(=O)CC(=O)OCC(N)=O	CS(=O)(=O)CC(=[OH+])OCC(N)=O	841.2
methoxycarbonyl	COC(=O)CC(=O)OCC(N)=O	COC(=O)CC(=[OH+])OCC(N)=O	876.0
acetyl	CC(=O)CC(=O)OCC(N)=O	CC(=O)CC(=[OH+])OCC(N)=O	874.4